# Conformers of C=Cc1cnc(C(=O)O)c(OCc2nc(O)n(C(F)F)n2)c1 (calculated, gas phase, atoms numbered as in the SMILES, hydrogens last, ±0.4 kJ/mol)

conformer  shape                                                                                                                             relative energy (kJ/mol)
1          C1-C2-C3-C4 -171°; N5-C6-C7-O8 176°; C6-C7-O9-H27 2°; C6-C10-O11-C12 80°; C10-O11-C12-C13 62°; hydrogen bond O9-H···N5 1.92 Å     0.0
2          C1-C2-C3-C4 -10°; N5-C6-C7-O8 -179°; C6-C7-O9-H27 0°; C6-C10-O11-C12 179°; C10-O11-C12-C13 -74°; hydrogen bond O9-H···N5 1.92 Å   5.3
3          C1-C2-C3-C4 -9°; N5-C6-C7-O8 -179°; C6-C7-O9-H27 -1°; C6-C10-O11-C12 -72°; C10-O11-C12-C13 -60°; hydrogen bond O9-H···N5 1.91 Å   7.2
4          C1-C2-C3-C4 171°; N5-C6-C7-O8 -179°; C6-C7-O9-H27 0°; C6-C10-O11-C12 177°; C10-O11-C12-C13 -178°; hydrogen bond O9-H···N5 1.92 Å  8.4
5          C1-C2-C3-C4 167°; N5-C6-C7-O8 179°; C6-C7-O9-H27 0°; C6-C10-O11-C12 -177°; C10-O11-C12-C13 67°; hydrogen bond O9-H···N5 1.92 Å    11.9